Computed proton affinities (gas phase, 298.15 K, from a machine-learned potential, ±0.5 kcal/mol)

COC(=O)c1ncncc1C=O:

| ion formed | atom | proton affinity (kcal/mol) |
| --- | --- | --- |
| COC(=O)c1[nH+]cncc1C=O | N | 210.6 |
| COC(=O)c1nc[nH+]cc1C=O | N | 207.4 |
| COC(=[OH+])c1ncncc1C=O | O | 205.8 |

COC(=O)c1ncno1:

| ion formed | atom | proton affinity (kcal/mol) |
| --- | --- | --- |
| COC(=O)c1[nH+]cno1 | N | 198.9 |
| COC(=O)c1nc[nH+]o1 | N | 189.3 |
| COC(=[OH+])c1ncno1 | O | 188.7 |
| C[OH+]C(=O)c1ncno1 | O | 170.3 |

COC(=O)c1ncsn1:

| ion formed | atom | proton affinity (kcal/mol) |
| --- | --- | --- |
| COC(=O)c1nsc[nH+]1 | N | 209.2 |
| COC(=O)c1ncs[nH+]1 | N | 202.7 |
| COC(=[OH+])c1ncsn1 | O | 202.5 |
| C[OH+]C(=O)c1ncsn1 | O | 183.6 |